Distorted molecules, calculated positions (Å) and forces (kJ/mol/Å, ±0.9). Atoms in the order of the SMILES, hydrogens last

CC#C[C@H]1COC(=O)[C@H]1F:

Energy above the relaxed shape: 751.9 kJ/mol

atom x y z Fx Fy Fz
C1 0.742 -3.250 -0.976 621.8 -2632.2 -1197.8
C2 0.512 -2.275 -0.531 -960.2 3995.4 1820.5
C3 0.160 -0.886 0.105 277.4 -1118.8 -503.0
C4 -0.147 0.410 0.686 7.1 -6.4 -3.0
C5 0.964 1.455 0.537 8.3 5.2 -3.2
O6 0.304 2.718 0.720 -3.1 2.6 0.5
C7 -1.019 2.603 0.454 0.8 0.4 0.4
O8 -1.786 3.513 0.517 -0.2 0.6 0.6
C9 -1.319 1.152 0.067 -5.7 8.1 -5.4
F10 -1.265 1.079 -1.310 -0.6 1.3 -0.3
H11 0.619 -4.046 -0.244 12.9 -103.0 -5.3
H12 0.082 -3.453 -1.816 -8.1 -77.4 -64.9
H13 1.769 -3.271 -1.336 55.2 -72.1 -46.7
H14 -0.371 0.302 1.751 -1.9 0.5 5.5
H15 1.738 1.370 1.292 -1.5 -1.2 0.8
H16 1.404 1.421 -0.458 -1.6 -0.9 0.4
H17 -2.302 0.832 0.395 -0.6 -2.2 0.7

Bond to hydrogen, length, relaxed length, force on H away from its neighbour:
C1–H11 1.088 1.088 70.3
C1–H12 1.087 1.087 69.5
C1–H13 1.088 1.088 68.9
C4–H14 1.094 1.094 5.7
C5–H15 1.085 1.085 -0.4
C5–H16 1.088 1.088 -1.0
C9–H17 1.085 1.085 1.4

C=C/C=C/CC(=O)O:

Energy above the relaxed shape: 683.5 kJ/mol

atom x y z Fx Fy Fz
C1 2.429 -1.731 1.729 11.1 -454.9 1010.1
C2 1.945 -1.057 0.851 -112.9 368.8 -1121.6
C3 0.700 -0.379 0.790 344.9 316.1 -945.5
C4 0.309 0.307 -0.400 -293.9 -126.1 514.6
C5 -1.113 1.030 -0.488 1484.3 555.6 1886.0
C6 -1.813 0.839 -1.412 -1652.6 -427.4 -1973.0
O7 -1.761 0.133 -2.448 167.5 79.6 238.6
O8 -3.122 1.547 -1.425 123.1 4.9 123.0
H9 1.801 -1.795 2.774 168.1 20.0 -221.9
H10 3.195 -2.418 1.666 161.4 -87.2 -18.4
H11 2.477 -1.188 -0.307 -122.6 70.3 311.9
H12 0.134 -0.502 1.514 -525.1 -47.6 647.3
H13 0.825 0.244 -1.271 166.9 -0.5 -218.3
H14 -1.602 0.947 0.712 104.6 61.3 -368.6
H15 -0.684 2.316 -0.673 -153.3 -317.3 83.5
H16 -3.693 1.247 -2.166 128.3 -15.5 52.4

Bond to hydrogen, length, relaxed length, force on H away from its neighbour:
C1–H9 1.221 1.081 -277.5
C1–H10 1.031 1.080 179.2
C2–H11 1.281 1.084 -340.0
C3–H12 0.927 1.085 832.3
C4–H13 1.014 1.084 272.4
C5–H14 1.298 1.089 -384.0
C5–H15 1.368 1.095 -357.6
O8–H16 0.982 0.966 -109.4

S[C@@H]1C=C[C@@H](Cl)C=C1:

Energy above the relaxed shape: 27.3 kJ/mol

atom x y z Fx Fy Fz
S1 2.517 1.244 0.194 1.4 -1.1 0.4
C2 1.324 -0.022 -0.390 -25.7 -1.1 7.1
C3 0.250 0.607 -1.211 -0.5 2.7 -4.2
C4 -1.046 0.527 -0.906 23.3 -14.4 15.0
C5 -1.554 -0.224 0.274 8.3 -63.0 92.4
Cl6 -2.740 -1.478 -0.298 -7.8 0.6 -6.7
C7 -0.516 -0.947 1.135 278.1 334.4 -503.5
C8 0.805 -0.819 0.759 -171.5 -64.0 115.6
H9 1.632 1.918 0.936 -1.1 0.5 0.4
H10 1.955 -0.652 -1.024 -1.7 -1.7 2.7
H11 0.570 1.171 -2.077 -0.4 -0.2 1.0
H12 -1.786 1.012 -1.527 -2.2 -2.2 3.1
H13 -2.162 0.418 0.910 -6.1 4.8 -5.5
H14 -0.815 -1.481 1.919 -108.8 -196.4 288.1
H15 1.540 -1.321 1.373 14.8 1.2 -5.8

Bond to hydrogen, length, relaxed length, force on H away from its neighbour:
S1–H9 1.337 1.337 1.2
C2–H10 1.094 1.094 -1.6
C3–H11 1.082 1.082 -1.0
C4–H12 1.081 1.081 -1.3
C5–H13 1.089 1.089 3.0
C7–H14 0.995 1.082 365.3
C8–H15 1.081 1.081 6.2